**Snowman cut from germanium, Ge43H54, heated, 1.5 ps at each temperature, computed**

| temperature (K) | bonds left from before heating | pieces | outcome |
| --- | --- | --- | --- |
| 300 | 100% | 1 | holds its shape |
| 700 | 100% | 1 | holds its shape |
| 1100 | 100% | 1 | holds its shape |
| 1600 | 100% | 1 | holds its shape |
| 2200 | 96% | 3 | loses a piece |

Pieces at the end of 2200 K: Ge43H50 and 2 H2 (hydrogen)

---

**Spider cut from gold, Au60**

Root-mean-square spreads of the atoms along three axes (Å): as cut 5.6 × 5.0 × 1.9, relaxed 3.3 × 3.1 × 2.1

Energy released: 54.4 eV, error not measured